Conformers, calculated (isolated molecules, atoms numbered as in the SMILES, hydrogens last, ±0.4 kJ/mol):

CC(=O)ONCCCO:

conformer: shape, ΔE (kJ/mol)
1: C1-C2-O4-N5 -176°; C2-O4-N5-C6 -108°; O4-N5-C6-C7 67°; N5-C6-C7-C8 77°; C6-C7-C8-O9 -53°; hydrogen bond N5-H···O9 2.25 Å; hydrogen bond N5-H···O3 2.12 Å; hydrogen bond O9-H···O3 2.03 Å, 0.0
2: C1-C2-O4-N5 -178°; C2-O4-N5-C6 -91°; O4-N5-C6-C7 179°; N5-C6-C7-C8 -66°; C6-C7-C8-O9 70°, 7.7
3: C1-C2-O4-N5 180°; C2-O4-N5-C6 -99°; O4-N5-C6-C7 -74°; N5-C6-C7-C8 -66°; C6-C7-C8-O9 -63°; hydrogen bond N5-H···O3 2.04 Å, 8.5
4: C1-C2-O4-N5 178°; C2-O4-N5-C6 113°; O4-N5-C6-C7 -62°; N5-C6-C7-C8 -69°; C6-C7-C8-O9 -59°; hydrogen bond N5-H···O3 2.03 Å, 9.2
5: C1-C2-O4-N5 178°; C2-O4-N5-C6 -94°; O4-N5-C6-C7 174°; N5-C6-C7-C8 178°; C6-C7-C8-O9 60°; hydrogen bond N5-H···O3 2.05 Å, 11.0

CC(=O)ONCCCl:

1: C1-C2-O4-N5 179°; C2-O4-N5-C6 -98°; O4-N5-C6-C7 -75°; N5-C6-C7-Cl8 -180°; hydrogen bond N5-H···O3 2.03 Å, 0.0
2: C1-C2-O4-N5 179°; C2-O4-N5-C6 -98°; O4-N5-C6-C7 -178°; N5-C6-C7-Cl8 -67°; hydrogen bond N5-H···O3 2.05 Å, 1.3
3: C1-C2-O4-N5 -178°; C2-O4-N5-C6 -109°; O4-N5-C6-C7 63°; N5-C6-C7-Cl8 -180°; hydrogen bond N5-H···O3 2.02 Å, 2.0
4: C1-C2-O4-N5 180°; C2-O4-N5-C6 -96°; O4-N5-C6-C7 -73°; N5-C6-C7-Cl8 -68°; hydrogen bond N5-H···O3 2.05 Å, 4.4
5: C1-C2-O4-N5 -178°; C2-O4-N5-C6 95°; O4-N5-C6-C7 178°; N5-C6-C7-Cl8 -179°; hydrogen bond N5-H···O3 2.05 Å, 5.2

CC(=O)ONCCO:

1: C1-C2-O4-N5 -176°; C2-O4-N5-C6 -102°; O4-N5-C6-C7 64°; N5-C6-C7-O8 60°; C6-C7-O8-H17 -80°; hydrogen bond N5-H···O3 2.10 Å; hydrogen bond O8-H···O3 2.02 Å, 0.0
2: C1-C2-O4-N5 -178°; C2-O4-N5-C6 96°; O4-N5-C6-C7 75°; N5-C6-C7-O8 57°; C6-C7-O8-H17 -47°; hydrogen bond N5-H···O3 2.05 Å, 4.5
3: C1-C2-O4-N5 -178°; C2-O4-N5-C6 -106°; O4-N5-C6-C7 76°; N5-C6-C7-O8 56°; C6-C7-O8-H17 -66°; hydrogen bond O8-H···O3 2.09 Å, 6.0
4: C1-C2-O4-N5 -178°; C2-O4-N5-C6 94°; O4-N5-C6-C7 171°; N5-C6-C7-O8 -63°; C6-C7-O8-H17 47°; hydrogen bond N5-H···O3 2.06 Å, 8.8

CC(=O)ONCCl:

1: C1-C2-O4-N5 179°; C2-O4-N5-C6 -118°; O4-N5-C6-Cl7 63°; hydrogen bond N5-H···O3 1.99 Å, 0.0
2: C1-C2-O4-N5 -177°; C2-O4-N5-C6 -83°; O4-N5-C6-Cl7 -59°, 11.7
3: C1-C2-O4-N5 180°; C2-O4-N5-C6 94°; O4-N5-C6-Cl7 77°; hydrogen bond N5-H···O3 2.06 Å, 16.4
4: C1-C2-O4-N5 180°; C2-O4-N5-C6 -93°; O4-N5-C6-Cl7 176°; hydrogen bond N5-H···O3 2.08 Å, 17.9
5: C1-C2-O4-N5 0°; C2-O4-N5-C6 121°; O4-N5-C6-Cl7 63°, 25.0

CC(=O)ONCN(C)C:

1: C1-C2-O4-N5 179°; C2-O4-N5-C6 -97°; O4-N5-C6-N7 -84°; N5-C6-N7-C8 68°; hydrogen bond N5-H···O3 2.05 Å, 0.0
2: C1-C2-O4-N5 -178°; C2-O4-N5-C6 -119°; O4-N5-C6-N7 69°; N5-C6-N7-C8 60°; hydrogen bond N5-H···O3 2.02 Å, 0.5
3: C1-C2-O4-N5 -178°; C2-O4-N5-C6 93°; O4-N5-C6-N7 179°; N5-C6-N7-C8 163°, 3.3
4: C1-C2-O4-N5 178°; C2-O4-N5-C6 -95°; O4-N5-C6-N7 -179°; N5-C6-N7-C8 64°; hydrogen bond N5-H···O3 2.05 Å, 4.7
5: C1-C2-O4-N5 180°; C2-O4-N5-C6 -98°; O4-N5-C6-N7 -94°; N5-C6-N7-C8 62°; hydrogen bond N5-H···O3 2.04 Å, 9.5

CC(=O)ONCS:

1: C1-C2-O4-N5 -179°; C2-O4-N5-C6 -126°; O4-N5-C6-S7 62°; N5-C6-S7-H14 -77°; hydrogen bond N5-H···O3 2.00 Å, 0.0
2: C1-C2-O4-N5 -178°; C2-O4-N5-C6 90°; O4-N5-C6-S7 -174°; N5-C6-S7-H14 -64°, 3.3
3: C1-C2-O4-N5 179°; C2-O4-N5-C6 -89°; O4-N5-C6-S7 172°; N5-C6-S7-H14 -82°, 6.4
4: C1-C2-O4-N5 178°; C2-O4-N5-C6 -90°; O4-N5-C6-S7 -71°; N5-C6-S7-H14 -62°, 9.0
5: C1-C2-O4-N5 176°; C2-O4-N5-C6 87°; O4-N5-C6-S7 61°; N5-C6-S7-H14 -69°, 9.8